Tautomeric equilibria, calculated (gas phase, 298.15 K, machine-learned potential, ±0.014 eV):

tautomer A: tautomer B, ΔH (A to B) (eV), ΔG (A to B) (eV)
NCCN=CC[N+](=O)[O-]: NCCNC=C=[N+]([O-])O, 1.617, 1.603
NCCN=CC[N+](=O)[O-]: NCCN=CC=[N+]([O-])O, 0.143, 0.187
NCCN=CC[N+](=O)[O-]: NCCNC=C[N+](=O)[O-], -0.238, -0.220
CP(C)CC=NO: CP(C)CCN=O, 0.714, 0.680
O=C1CC(Cl)CN1: OC1=NCC(Cl)C1, 0.459, 0.466
O=C1CC(Cl)CN1: OC1=CC(Cl)CN1, 0.989, 0.991
O=C1CCCCC1Br: OC1=CCCCC1Br, 0.357, 0.353
O=C1CCCCC1Br: OC1=C(Br)CCCC1, 0.268, 0.269
CSBCC=O: CSBC=CO, 0.066, 0.078
CSCC(=O)CO: CSCC(O)=CO, 0.300, 0.312
CSCC(=O)CO: CSCC(O)C=O, 0.190, 0.200
CSCC(=O)CO: CSC=C(O)CO, 0.371, 0.366